**Deprotonation enthalpies, calculated (isolated molecules, 298.15 K, ±2 kJ/mol)**

**C=CC(OC=CCC#N)S(C)=O**

ion formed: atom; deprotonation enthalpy (kJ/mol)
C=C[C-](OC=CCC#N)S(C)=O: C; 1469.7
C=CC(OC=C[CH-]C#N)S(C)=O: C; 1470.0
C=CC(OC=CCC#N)S([CH2-])=O: C; 1534.5

**C=CC(OC=CCCO)B(O)O**

C=CC(OC=CCCO)B([O-])O: O; 1474.2

**C=CC(OC=CCCO)C(C)(C)C**

C=CC(OC=CCC[O-])C(C)(C)C: O; 1564.7